Computed conformers (gas phase, atoms numbered as in the SMILES, hydrogens last, from a machine-learned potential, ±0.1 kcal/mol)

CC(=O)[C@@](C)(N[C@@H]1CC[C@@H]([N+](=O)[O-])C[C@@H]1C#N)c1ccccc1:

| conformer | shape | relative energy (kcal/mol) |
| --- | --- | --- |
| 1 | C1-C2-C4-C5 170°; C2-C4-N6-C7 -80°; C4-N6-C7-C8 -172°; C9-C10-N11-O12 68°; C2-C4-C18-C19 49°; N6 on C7 equatorial; N11 on C10 equatorial; C16 on C15 axial | 0.00 |
| 2 | C1-C2-C4-C5 54°; C2-C4-N6-C7 137°; C4-N6-C7-C8 -136°; C9-C10-N11-O12 174°; C2-C4-C18-C19 134°; N6 on C7 axial; N11 on C10 axial; C16 on C15 equatorial; hydrogen bond N6-H···O3 1.98 Å | 0.84 |
| 3 | C1-C2-C4-C5 178°; C2-C4-N6-C7 -64°; C4-N6-C7-C8 -104°; C9-C10-N11-O12 70°; C2-C4-C18-C19 67°; N6 on C7 equatorial; N11 on C10 equatorial; C16 on C15 axial | 1.22 |
| 4 | C1-C2-C4-C5 62°; C2-C4-N6-C7 87°; C4-N6-C7-C8 -73°; C9-C10-N11-O12 71°; C2-C4-C18-C19 -23°; N6 on C7 equatorial; N11 on C10 equatorial; C16 on C15 axial | 1.55 |

CC(=O)[C@@](C)(N[C@@H]1CC[C@H]([N+](=O)[O-])C[C@@H]1C#N)c1ccccc1:

| conformer | shape | relative energy (kcal/mol) |
| --- | --- | --- |
| 1 | C1-C2-C4-C5 54°; C2-C4-N6-C7 135°; C4-N6-C7-C8 -138°; C9-C10-N11-O12 114°; C2-C4-C18-C19 -48°; N6 on C7 axial; N11 on C10 equatorial; C16 on C15 equatorial; hydrogen bond N6-H···O3 1.98 Å | 0.00 |
| 2 | C1-C2-C4-C5 167°; C2-C4-N6-C7 -58°; C4-N6-C7-C8 -149°; C9-C10-N11-O12 -175°; C2-C4-C18-C19 49°; N6 on C7 equatorial; N11 on C10 axial; C16 on C15 axial | 1.56 |
| 3 | C1-C2-C4-C5 56°; C2-C4-N6-C7 91°; C4-N6-C7-C8 -85°; C9-C10-N11-O12 93°; C2-C4-C18-C19 -24°; N6 on C7 axial; N11 on C10 equatorial; C16 on C15 equatorial | 2.12 |
| 4 | C1-C2-C4-C5 68°; C2-C4-N6-C7 171°; C4-N6-C7-C8 -170°; C9-C10-N11-O12 -175°; C2-C4-C18-C19 117°; N6 on C7 equatorial; N11 on C10 axial; C16 on C15 axial | 3.21 |

CC[C@@H]1CCc2cnc3c(c21)C[C@@H]3P(C)C:

| conformer | shape | relative energy (kcal/mol) |
| --- | --- | --- |
| 1 | C1-C2-C3-C4 -62°; C12-C13-P14-C15 -166° | 0.00 |
| 2 | C1-C2-C3-C4 177°; C12-C13-P14-C15 -166° | 0.19 |
| 3 | C1-C2-C3-C4 -72°; C12-C13-P14-C15 -65° | 0.69 |
| 4 | C1-C2-C3-C4 -62°; C12-C13-P14-C15 -173° | 0.70 |
| 5 | C1-C2-C3-C4 57°; C12-C13-P14-C15 -166° | 0.81 |

CC[C@@H]1CCc2cnc3c(c21)C[C@H]3P(C)C:

| conformer | shape | relative energy (kcal/mol) |
| --- | --- | --- |
| 1 | C1-C2-C3-C4 -64°; C12-C13-P14-C15 166° | 0.00 |
| 2 | C1-C2-C3-C4 175°; C12-C13-P14-C15 166° | 0.11 |
| 3 | C1-C2-C3-C4 62°; C12-C13-P14-C15 65° | 0.39 |
| 4 | C1-C2-C3-C4 -64°; C12-C13-P14-C15 173° | 0.77 |
| 5 | C1-C2-C3-C4 176°; C12-C13-P14-C15 -85° | 0.89 |